**Calculated bond lengths and angles of COC(COC(F)(F)F)(OC)[N+](=O)[O-] (isolated molecules, atoms numbered as in the SMILES, hydrogens last)**

bond: length (Å)
C1-O2: 1.426
O2-C3: 1.357
C3-C4: 1.523
C4-O5: 1.428
O5-C6: 1.340
C6-F7: 1.340
C6-F8: 1.318
C6-F9: 1.334
C3-O10: 1.358
O10-C11: 1.434
C3-N12: 1.586
N12=O13: 1.217
N12-O14: 1.220

angle: value (degrees)
C1-O2-C3: 116.3
O2-C3-C4: 116.1
O2-C3-O10: 111.2
O2-C3-N12: 108.3
C4-C3-O10: 108.3
C4-C3-N12: 105.5
O10-C3-N12: 106.9
C3-C4-O5: 105.2
C4-O5-C6: 114.4
O5-C6-F7: 112.1
O5-C6-F8: 108.2
O5-C6-F9: 112.6
F7-C6-F8: 108.4
F7-C6-F9: 106.7